Enthalpies of homolysis (calculated, gas phase, 298.15 K, some bonds left out, ±0.5 kcal/mol):

**CCCNCCc1ccccc1**

| bond | radicals formed | enthalpy of homolysis (kcal/mol) |
| --- | --- | --- |
| C-H | CCCNCCc1cc[c]cc1 + [H] | 112.9 |
| C-H | CCCNCCc1[c]cccc1 + [H] | 112.5 |
| C-H | CCCNCCc1c[c]ccc1 + [H] | 112.5 |
| C-C | [CH2]CNCCC + [c]1ccccc1 | 103.7 |
| C-H | [CH2]CCNCCc1ccccc1 + [H] | 100.8 |
| C-H | C[CH]CNCCc1ccccc1 + [H] | 98.9 |
| N-H | CCC[N]CCc1ccccc1 + [H] | 94.2 |
| C-H | CC[CH]NCCc1ccccc1 + [H] | 91.9 |
| C-H | CCCN[CH]Cc1ccccc1 + [H] | 90.9 |
| C-H | CCCNC[CH]c1ccccc1 + [H] | 90.2 |
| C-C | [CH3] + [CH2]CNCCc1ccccc1 | 89.8 |
| C-N | CCC[NH] + [CH2]Cc1ccccc1 | 83.7 |
| C-N | [CH2]CC + [NH]CCc1ccccc1 | 83.3 |
| C-C | [CH2]C + [CH2]NCCc1ccccc1 | 80.9 |
| C-C | [CH2]NCCC + [CH2]c1ccccc1 | 70.9 |

**CC(C)(C)CNC(=O)NCC(=O)O**

| bond | radicals formed | enthalpy of homolysis (kcal/mol) |
| --- | --- | --- |
| C-O | CC(C)(C)CNC(=O)NC[C]=O + [OH] | 109.5 |
| C-H | [CH2]C(C)(C)CNC(=O)NCC(=O)O + [H] | 102.3 |
| N-H | CC(C)(C)CNC(=O)[N]CC(=O)O + [H] | 102.1 |
| N-H | CC(C)(C)C[N]C(=O)NCC(=O)O + [H] | 102.0 |
| C-H | CC(C)(C)[CH]NC(=O)NCC(=O)O + [H] | 95.5 |
| C-N | CC(C)(C)C[NH] + O=[C]NCC(=O)O | 94.7 |
| C-N | CC(C)(C)CN[C]=O + [NH]CC(=O)O | 94.0 |
| C-N | [CH2]C(C)(C)C + [NH]C(=O)NCC(=O)O | 92.7 |
| C-C | [CH3] + C[C](C)CNC(=O)NCC(=O)O | 87.9 |
| C-C | [CH2]NC(=O)NCC(C)(C)C + O=[C]O | 86.4 |
| C-N | CC(C)(C)CNC([NH])=O + [CH2]C(=O)O | 86.3 |
| C-H | CC(C)(C)CNC(=O)N[CH]C(=O)O + [H] | 82.3 |
| C-C | C[C](C)C + [CH2]NC(=O)NCC(=O)O | 81.6 |

**CC(=O)NC1OC1[SiH3]**

| bond | radicals formed | enthalpy of homolysis (kcal/mol) |
| --- | --- | --- |
| N-H | CC(=O)[N]C1OC1[SiH3] + [H] | 105.0 |
| C-N | CC([NH])=O + [SiH3]C1[CH]O1 | 102.9 |
| C-H | CC(=O)N[C]1OC1[SiH3] + [H] | 101.6 |
| C-H | [CH2]C(=O)NC1OC1[SiH3] + [H] | 98.4 |
| C-H | CC(=O)NC1O[C]1[SiH3] + [H] | 94.7 |
| Si-H | CC(=O)NC1OC1[SiH2] + [H] | 92.2 |
| C-N | C[C]=O + [NH]C1OC1[SiH3] | 92.0 |
| C-C | [CH3] + O=[C]NC1OC1[SiH3] | 88.9 |
| C-Si | CC(=O)NC1[CH]O1 + [SiH3] | 86.7 |

**CCCOC(=O)O**

| bond | radicals formed | enthalpy of homolysis (kcal/mol) |
| --- | --- | --- |
| C-O | CCCO[C]=O + [OH] | 111.6 |
| O-H | CCCOC([O])=O + [H] | 109.9 |
| C-O | CCC[O] + O=[C]O | 102.0 |
| C-H | [CH2]CCOC(=O)O + [H] | 101.9 |
| C-H | C[CH]COC(=O)O + [H] | 99.5 |
| C-H | CC[CH]OC(=O)O + [H] | 98.8 |
| C-C | [CH3] + [CH2]COC(=O)O | 91.0 |
| C-O | [CH2]CC + [O]C(=O)O | 90.6 |
| C-C | [CH2]C + [CH2]OC(=O)O | 90.2 |

**CS(=O)(=O)c1cccc2ccc(O)cc12**

| bond | radicals formed | enthalpy of homolysis (kcal/mol) |
| --- | --- | --- |
| C-H | CS(=O)(=O)c1cccc2c[c]c(O)cc12 + [H] | 114.6 |
| C-H | CS(=O)(=O)c1[c]ccc2ccc(O)cc12 + [H] | 114.6 |
| C-H | CS(=O)(=O)c1c[c]cc2ccc(O)cc12 + [H] | 113.7 |
| C-H | CS(=O)(=O)c1cccc2ccc(O)[c]c12 + [H] | 113.7 |
| C-H | CS(=O)(=O)c1cccc2[c]cc(O)cc12 + [H] | 113.4 |
| C-H | CS(=O)(=O)c1cc[c]c2ccc(O)cc12 + [H] | 113.1 |
| C-O | CS(=O)(=O)c1cccc2cc[c]cc12 + [OH] | 112.9 |
| C-H | [CH2]S(=O)(=O)c1cccc2ccc(O)cc12 + [H] | 104.3 |
| O-H | CS(=O)(=O)c1cccc2ccc([O])cc12 + [H] | 88.2 |
| C-S | C[S](=O)=O + Oc1ccc2ccc[c]c2c1 | 83.0 |
| C-S | [CH3] + O=[S](=O)c1cccc2ccc(O)cc12 | 72.1 |

**NCC(=O)CC(=O)[SiH3]**

| bond | radicals formed | enthalpy of homolysis (kcal/mol) |
| --- | --- | --- |
| N-H | [NH]CC(=O)CC(=O)[SiH3] + [H] | 101.0 |
| C-H | NCC(=O)[CH]C(=O)[SiH3] + [H] | 89.6 |
| Si-H | NCC(=O)CC(=O)[SiH2] + [H] | 89.2 |
| C-N | [NH2] + [CH2]C(=O)CC(=O)[SiH3] | 80.5 |
| C-C | [CH2]N + O=[C]CC(=O)[SiH3] | 78.4 |
| C-C | NC[C]=O + [CH2]C(=O)[SiH3] | 76.2 |
| C-H | N[CH]C(=O)CC(=O)[SiH3] + [H] | 74.8 |
| C-Si | NCC(=O)C[C]=O + [SiH3] | 72.0 |
| C-C | [CH2]C(=O)CN + O=[C][SiH3] | 69.2 |

**COC1CCN(Br)CC1**

| bond | radicals formed | enthalpy of homolysis (kcal/mol) |
| --- | --- | --- |
| C-H | COC1[CH]CN(Br)CC1 + [H] | 100.7 |
| C-H | [CH2]OC1CCN(Br)CC1 + [H] | 95.4 |
| C-H | CO[C]1CCN(Br)CC1 + [H] | 95.3 |
| C-O | C[O] + BrN1CC[CH]CC1 | 86.6 |
| C-O | [CH3] + [O]C1CCN(Br)CC1 | 84.3 |
| Br-N | COC1CC[N]CC1 + [Br] | 48.8 |

**CSC=C(O)CCC#N**

| bond | radicals formed | enthalpy of homolysis (kcal/mol) |
| --- | --- | --- |
| C-C | [CH2]CC(O)=CSC + [C]#N | 121.8 |
| C-O | CSC=[C]CCC#N + [OH] | 112.8 |
| C-C | CSC=[C]O + [CH2]CC#N | 107.8 |
| C-H | CS[C]=C(O)CCC#N + [H] | 104.8 |
| C-H | [CH2]SC=C(O)CCC#N + [H] | 95.4 |
| C-H | CSC=C(O)C[CH]C#N + [H] | 94.1 |
| C-S | C[S] + [CH]=C(O)CCC#N | 90.9 |
| C-H | CSC=C(O)[CH]CC#N + [H] | 89.4 |
| O-H | CSC=C([O])CCC#N + [H] | 78.1 |
| C-C | [CH2]C(O)=CSC + [CH2]C#N | 70.8 |
| C-S | [CH3] + N#CCCC(O)=C[S] | 60.8 |